## Calculated acidities (isolated molecules, 298.15 K, from a machine-learned potential, ±0.5 kcal/mol)

### C1CNOC2OCCCC2C1

{"ion_formed": "C1C[N-]OC2OCCCC2C1", "atom": "N", "deprotonation_enthalpy_kcal_per_mol": 383.0}

### C1CNSC2CCCSC2C1

{"ion_formed": "C1C[N-]SC2CCCSC2C1", "atom": "N", "deprotonation_enthalpy_kcal_per_mol": 367.4}

### C1CNc2n[nH]nc2C1

{"ion_formed": "C1CNc2n[n-]nc2C1", "atom": "N", "deprotonation_enthalpy_kcal_per_mol": 349.2}
{"ion_formed": "C1C[N-]c2n[nH]nc2C1", "atom": "N", "deprotonation_enthalpy_kcal_per_mol": 368.0}

### C1CNc2nnoc2C1

{"ion_formed": "C1C[N-]c2nnoc2C1", "atom": "N", "deprotonation_enthalpy_kcal_per_mol": 362.0}

### C1CNc2nonc2C1

{"ion_formed": "C1C[N-]c2nonc2C1", "atom": "N", "deprotonation_enthalpy_kcal_per_mol": 357.1}